A relaxed molecule, computed positions (Å). Atoms in no particular order

Positions:
C1 -1.383 -0.100 2.358
H2 -1.907 0.464 0.379
H3 2.256 -3.250 -0.220
H4 1.443 -2.413 -1.572
C5 -0.969 0.953 -2.638
H6 -0.893 0.325 3.238
C7 0.304 0.628 -2.849
C8 1.537 -2.482 -0.489
S9 2.166 -0.920 0.126
H10 -0.126 -0.480 -0.526
H11 -2.305 1.677 1.587
O12 1.990 -0.942 1.606
H13 -1.425 0.980 -1.663
H14 0.576 -2.670 -0.012
O15 1.233 0.246 -1.928
C16 0.718 1.381 0.162
C17 -0.276 1.732 0.984
H18 -0.159 2.671 1.513
H19 1.578 2.033 0.052
C20 -1.535 0.970 1.272
C21 0.794 0.103 -0.588
H22 0.269 -1.095 1.987
O23 -0.691 -1.234 1.889
H24 0.750 0.638 -3.832
H25 -1.571 1.223 -3.492
H26 -2.376 -0.434 2.657

SMILES: C=CO[C@H](/C=C\CCO)[S@](C)=O